Calculated conformers (gas phase, atoms numbered as in the SMILES, hydrogens last, from a machine-learned potential, ±0.1 kcal/mol)

**CN(C)c1cncc2c(OCc3ncns3)cnnc12**

conformer: shape | relative energy (kcal/mol)
- 1: C1-N2-C4-C5 -129°; C8-C9-O10-C11 -179°; C9-O10-C11-C12 180°; O10-C11-C12-N13 -180° | 0.00
- 2: C1-N2-C4-C5 8°; C8-C9-O10-C11 -179°; C9-O10-C11-C12 -75°; O10-C11-C12-N13 156° | 0.19
- 3: C1-N2-C4-C5 -115°; C8-C9-O10-C11 -179°; C9-O10-C11-C12 178°; O10-C11-C12-N13 178° | 3.02
- 4: C1-N2-C4-C5 -117°; C8-C9-O10-C11 179°; C9-O10-C11-C12 -74°; O10-C11-C12-N13 151° | 3.17

**COC(=O)C[C@](N)(O)c1cccs1**

- 1: C1-O2-C3-O4 0°; O2-C3-C5-C6 140°; C3-C5-C6-N7 178°; C5-C6-N7-H19 174°; C5-C6-O8-H21 -41°; hydrogen bond O8-H···O4 1.91 Å | 0.00
- 2: C1-O2-C3-O4 -1°; O2-C3-C5-C6 -124°; C3-C5-C6-N7 -69°; C5-C6-N7-H19 43°; C5-C6-O8-H21 82°; hydrogen bond N7-H···O4 2.14 Å | 1.21
- 3: C1-O2-C3-O4 -1°; O2-C3-C5-C6 -128°; C3-C5-C6-N7 57°; C5-C6-N7-H19 -179°; C5-C6-O8-H21 46°; hydrogen bond O8-H···O4 1.95 Å | 1.37
- 4: C1-O2-C3-O4 1°; O2-C3-C5-C6 126°; C3-C5-C6-N7 59°; C5-C6-N7-H19 -31°; C5-C6-O8-H21 153°; hydrogen bond N7-H···O4 2.10 Å | 2.22
- 5: C1-O2-C3-O4 0°; O2-C3-C5-C6 -135°; C3-C5-C6-N7 -65°; C5-C6-N7-H19 -62°; C5-C6-O8-H21 179°; hydrogen bond N7-H···O4 2.20 Å | 2.60

**C=C[C@H](COC)C[C@H](C=C)C(=O)OC**

- 1: C1-C2-C3-C4 -121°; C2-C3-C4-O5 175°; C3-C4-O5-C6 179°; C2-C3-C7-C8 -74°; C3-C7-C8-C9 -72° | 0.00
- 2: C1-C2-C3-C4 10°; C2-C3-C4-O5 -74°; C3-C4-O5-C6 -179°; C2-C3-C7-C8 -177°; C3-C7-C8-C9 177° | 0.38
- 3: C1-C2-C3-C4 11°; C2-C3-C4-O5 166°; C3-C4-O5-C6 175°; C2-C3-C7-C8 -172°; C3-C7-C8-C9 50° | 0.42
- 4: C1-C2-C3-C4 -120°; C2-C3-C4-O5 175°; C3-C4-O5-C6 -180°; C2-C3-C7-C8 -74°; C3-C7-C8-C9 -73° | 0.89
- 5: C1-C2-C3-C4 -119°; C2-C3-C4-O5 176°; C3-C4-O5-C6 -180°; C2-C3-C7-C8 -69°; C3-C7-C8-C9 -169° | 0.93

**C=C[C@H](COC)C[C@@H](C=C)C(=O)OC**

- 1: C1-C2-C3-C4 -119°; C2-C3-C4-O5 -175°; C3-C4-O5-C6 -65°; C2-C3-C7-C8 -67°; C3-C7-C8-C9 179° | 0.00
- 2: C1-C2-C3-C4 -115°; C2-C3-C4-O5 -174°; C3-C4-O5-C6 -66°; C2-C3-C7-C8 -65°; C3-C7-C8-C9 173° | 0.29
- 3: C1-C2-C3-C4 -127°; C2-C3-C4-O5 176°; C3-C4-O5-C6 180°; C2-C3-C7-C8 -66°; C3-C7-C8-C9 -180° | 0.30
- 4: C1-C2-C3-C4 -117°; C2-C3-C4-O5 175°; C3-C4-O5-C6 179°; C2-C3-C7-C8 -80°; C3-C7-C8-C9 -67° | 1.14
- 5: C1-C2-C3-C4 -126°; C2-C3-C4-O5 -178°; C3-C4-O5-C6 -180°; C2-C3-C7-C8 76°; C3-C7-C8-C9 177° | 1.33

**CCO[C@H]1CC[C@H]2C[C@@H]2C1**

- 1: C1-C2-O3-C4 -180°; C2-O3-C4-C5 165° | 0.00
- 2: C1-C2-O3-C4 174°; C2-O3-C4-C5 76° | 0.37
- 3: C1-C2-O3-C4 -83°; C2-O3-C4-C5 162° | 1.43
- 4: C1-C2-O3-C4 69°; C2-O3-C4-C5 138° | 1.84
- 5: C1-C2-O3-C4 171°; C2-O3-C4-C5 -67° | 2.09

**CCO[C@H]1CC[C@@H]2C[C@@H]2C1**

- 1: C1-C2-O3-C4 175°; C2-O3-C4-C5 67° | 0.00
- 2: C1-C2-O3-C4 -178°; C2-O3-C4-C5 81° | 0.21
- 3: C1-C2-O3-C4 86°; C2-O3-C4-C5 85° | 1.25
- 4: C1-C2-O3-C4 85°; C2-O3-C4-C5 81° | 1.63
- 5: C1-C2-O3-C4 -174°; C2-O3-C4-C5 -51° | 2.44